Electron affinities of radicals (computed, gas phase, 298.15 K, ±1.8 kJ/mol)

| radical | anion | electron affinity (kJ/mol) |
| --- | --- | --- |
| O=C1[CH]CCCC1Br | O=C1[CH-]CCCC1Br | 193.5 |
| O=C1CCCC[C]1Br | O=C1CCCC[C-]1Br | 190.0 |
| FCN=CC[S] | FCN=CC[S-] | 233.0 |
| CSB[CH]C=O | CSB[CH-]C=O | 283.6 |
| [CH2]S(=O)CCC1CC1 | [CH2-]S(=O)CCC1CC1 | 169.0 |
| CS(=O)[CH]CC1CC1 | CS(=O)[CH-]CC1CC1 | 147.6 |
| CS[CH]C(=O)CO | CS[CH-]C(=O)CO | 210.9 |
| CSCC(=O)[CH]O | CSCC(=O)[CH-]O | 160.6 |
| CSCC(=O)C[O] | CSCC(=O)C[O-] | 247.7 |